Computed enthalpies of isomers (isolated molecules, 298.15 K, from a machine-learned potential, ±0.5 kcal/mol)

C10H6F3N

isomer	enthalpy above the lowest of these (kcal/mol)
N#Cc1cccc(/C=C/C(F)(F)F)c1	19.5
N#C/C=C/c1ccc(C(F)(F)F)cc1	19.5
FC(F)(F)c1ccc2ccccc2n1	1.0
FC(F)(F)c1cccc2ccncc12	3.2
FC(F)(F)c1ccc2cccnc2c1	0.0

C13H18BF5O4S

isomer	enthalpy above the lowest of these (kcal/mol)
COC(=O)[C@H]1C[C@@H](C(F)F)C[C@H]2CCS[C@]2(B(O)O)[C@H]1C(F)(F)F	2.0
COC(=O)[C@H]1C[C@@H](C(F)F)C[C@H]2CCS[C@@]2(B(O)O)[C@@H]1C(F)(F)F	0.1
COC(=O)[C@H]1C[C@H](C(F)F)C[C@@H]2CCS[C@]2(B(O)O)[C@@H]1C(F)(F)F	0.0
COC(=O)[C@H]1C[C@H](C(F)F)C[C@@H]2CCS[C@@]2(B(O)O)[C@@H]1C(F)(F)F	0.9